Enthalpies of isomers, calculated (gas phase, 298.15 K):

C10H12FNO (±1 kJ/mol):

isomer	enthalpy above the lowest of these (kJ/mol)
C/N=C(\F)Cc1ccc(OC)cc1	0.0
C/N=C(/F)Cc1ccc(OC)cc1	12.7

C8H11NO (±0.8 kJ/mol):

isomer	enthalpy above the lowest of these (kJ/mol)
C#CCC/C(=N\C)[C@@H]1CO1	0.0
C#CCC/C(=N/C)[C@@H]1CO1	2.8

C8H18 (±1.5 kJ/mol):

isomer	enthalpy above the lowest of these (kJ/mol)
CCCCC(C)(C)C	0.0
CC(C)CCC(C)C	3.1

C4H8O3 (±1.4 kJ/mol):

isomer	enthalpy above the lowest of these (kJ/mol)
C[C@@H](O)CC(=O)O	0.0
CC(=O)O[C@@H](C)O	5.6
O=C(O)CCCO	21.0
COC(=O)[C@@H](C)O	54.0
CC(=O)OCCO	55.1
CC(=O)[C@@H](O)CO	82.9
O=C(CO)CCO	99.6
COCC(=O)CO	154.9

C5H9N2O2P (±1.9 kJ/mol):

isomer	enthalpy above the lowest of these (kJ/mol)
CP(C)[C@@H]1NC(=O)NC1=O	0.0
CP(C)N[C@@H](C#N)C(=O)O	102.8
CP(C)[C@@H](NC#N)C(=O)O	132.4
CP(C)c1nc(NO)co1	327.1
CP(C)C[C@@H](C#N)[N+](=O)[O-]	428.4
CP(C)c1oncc1NO	433.3
CP(C)/C=C/C=N/[N+](=O)[O-]	525.4

C13H20N6S (±1.3 kJ/mol):

isomer	enthalpy above the lowest of these (kJ/mol)
c1cnc(/N=N/[C@@H]2CCNC[C@H]3CCSC[C@H]3N2)nc1	0.0
c1cnc(/N=N/[C@@H]2CCNC[C@@H]3CCSC[C@@H]3N2)nc1	8.8
c1cnc(/N=N/[C@@H]2CCNC[C@H]3CCSC[C@@H]3N2)nc1	12.3
c1cnc(/N=N/[C@@H]2CCNC[C@@H]3CCSC[C@H]3N2)nc1	24.4

C5H5FN2O (±1.7 kJ/mol):

isomer	enthalpy above the lowest of these (kJ/mol)
CC(=O)c1c[nH]c(F)n1	0.0
OCc1cnc(F)cn1	42.6
COc1cnc(F)cn1	53.4
COc1ncc(F)cn1	54.3

C7H8F2N6O2S2 (±1.2 kJ/mol):

isomer	enthalpy above the lowest of these (kJ/mol)
O=C(Nc1nnsn1)N1C[C@@H](C(F)(F)/C=N/O)CS1	0.0
O=C(Nc1nnsn1)N1C[C@@H](C(F)(F)/C=N\O)CS1	6.1